Computed bonds broken and formed (isolated molecules, 298.15 K, bond dissociation enthalpies in kcal/mol, ±0.5 kcal/mol)

C=CCCC(=N)OCN(C)C + water, O -> C=CCCO + CN(C)COC=N
Broken: C-C in C=CCCC(=N)OCN(C)C 93.2, O-H in water, O 118.6
Formed: C-O in C=CCCO 95.5, C-H in CN(C)COC=N 99.5
ΔH = 211.8 - 195.0 = 16.8 kcal/mol

C=CCC(C)(C)C=C + chlorine, ClCl -> hydrogen chloride, Cl + C=CC(Cl)C(C)(C)C=C
Broken: H-C in C=CCC(C)(C)C=C 88.0, Cl-Cl in chlorine, ClCl 57.8
Formed: H-Cl in hydrogen chloride, Cl 103.0, C-Cl in C=CC(Cl)C(C)(C)C=C 72.5
ΔH = 145.8 - 175.5 = -29.7 kcal/mol

C=CC(C)=S + hydrogen, [H][H] -> ethylene, C=C + CC=S
Broken: C-C in C=CC(C)=S 98.0, H-H in hydrogen, [H][H] 104.1
Formed: C-H in ethylene, C=C 110.5, C-H in CC=S 91.6
ΔH = 202.1 - 202.1 = 0.0 kcal/mol